Computed isomers of C4H5N3O2 (gas phase, 298.15 K, ±0.19 kcal/mol)

isomer: relative enthalpy (kcal/mol)
N#CC/N=C/C[N+](=O)[O-]: 0.0
N#CC/N=C\C[N+](=O)[O-]: 2.8